## Geometry, computed (gas phase, Å, at the energy minimum)

21
C6H10BNO3
O 0.68 -3.41 -2.28
H -1.44 -1.11 -1.62
H -0.15 4.18 1.25
C 0.41 -1.65 -0.51
O 2.25 -3.43 -0.55
B 1.15 -2.87 -1.12
H -1.83 4.20 0.76
H 1.21 -4.16 -2.57
H 2.51 -2.99 0.26
O -1.42 1.95 2.13
C -0.72 -1.00 -0.82
C -1.02 2.26 1.03
C -0.88 3.70 0.60
H -1.45 -0.25 1.12
C -0.68 -0.07 0.37
H 1.53 -0.11 0.64
C 0.67 -0.78 0.72
H -0.58 3.82 -0.43
H 0.70 -1.28 1.69
H -0.27 1.65 -0.77
N -0.67 1.34 0.09
SMILES: CC(=O)N[C@H]1C=C(B(O)O)C1

21
C8H10N2O
H 0.62 -3.43 -1.83
N 0.83 -1.44 -4.24
C -0.08 1.78 1.96
C -0.04 -1.62 -0.92
H 1.92 -1.37 0.12
C -0.04 -2.59 -2.05
C -0.40 3.25 1.86
H -0.68 3.57 0.86
C 0.45 -1.96 -3.29
H 0.18 -0.69 1.75
H -2.03 -1.38 0.04
C -0.00 -0.34 0.73
C -0.98 -1.18 -0.07
H -0.57 1.55 -0.01
C 1.08 -0.81 -0.30
O 0.31 1.28 3.00
H 0.48 3.81 2.18
H 1.47 0.00 -0.92
H -1.21 3.48 2.55
N -0.28 1.06 0.82
H -1.04 -2.98 -2.22
SMILES: CC(=O)N[C@H]1C=C(CC#N)C1

17
C7H7NO2
H 1.15 -0.71 2.80
C 1.99 -2.20 1.60
H -1.25 2.64 -2.91
C 1.10 -1.05 1.77
H -1.87 0.96 -2.95
C -0.37 -1.28 1.26
C -0.50 1.39 -1.38
O -0.93 0.35 -0.59
H 2.01 0.70 0.44
O 0.59 1.86 -1.30
H -0.54 -2.25 0.81
C -1.59 1.80 -2.31
H -1.14 -1.08 2.01
H -2.48 2.09 -1.74
N 2.69 -3.11 1.46
C 1.21 0.04 0.72
C -0.06 -0.16 0.32
SMILES: CC(=O)OC1=C[C@H](C#N)C1

19
C6H10O2Si
C -0.23 -0.23 0.29
H -0.42 2.35 -2.10
H -2.70 1.96 -2.78
H -2.21 -0.80 -1.64
O 0.50 -0.24 1.44
H -2.38 -0.07 0.69
H -0.90 0.85 -3.91
H 1.73 -1.24 3.52
O 2.19 -1.38 0.47
C -1.45 -0.06 -1.36
C 2.36 -0.74 2.79
H -1.60 1.48 0.29
C 1.73 -0.85 1.43
C -0.11 -0.66 -0.97
H 0.64 -1.21 -1.52
H 2.44 0.30 3.07
H 3.34 -1.21 2.76
Si -1.37 1.34 -2.60
C -1.57 0.41 0.14
SMILES: CC(=O)OC1=C[C@H]([SiH3])C1

23
C10H10O3
O 1.58 1.50 2.52
C 1.46 2.15 0.39
C 2.62 2.34 2.28
H 1.09 -1.25 1.02
C 0.88 1.39 1.35
H -1.63 1.14 -0.50
H -2.52 -2.57 -3.82
C 0.03 -1.04 1.16
C 2.60 2.77 0.99
H -0.39 -1.70 1.91
C -1.78 -1.60 -2.09
H 1.12 2.24 -0.63
H 3.31 3.44 0.53
H 3.27 2.54 3.11
H -2.46 -3.59 -2.36
O -2.23 -0.51 -2.32
C -0.77 -0.89 -0.09
H -0.97 -3.21 -3.21
O -1.04 -1.89 -0.98
C -1.07 0.41 0.06
H -0.90 0.67 2.25
C -0.29 0.49 1.36
C -1.94 -2.82 -2.93
SMILES: CC(=O)OC1=C[C@H](c2ccco2)C1